Conformers, calculated (isolated molecules, atoms numbered as in the SMILES, hydrogens last, machine-learned potential, ±0.4 kJ/mol):

**NC(=O)c1ncnc(Br)c1OCC(F)F**

conformer,shape,energy above the lowest (kJ/mol)
1,H16-N1-C2-O3 -6°; N1-C2-C4-N5 -14°; C8-C10-O11-C12 -100°; C10-O11-C12-C13 -155°; O11-C12-C13-F14 -65°,0.0
2,H16-N1-C2-O3 177°; N1-C2-C4-N5 3°; C8-C10-O11-C12 -118°; C10-O11-C12-C13 89°; O11-C12-C13-F14 174°,2.4
3,H16-N1-C2-O3 176°; N1-C2-C4-N5 5°; C8-C10-O11-C12 79°; C10-O11-C12-C13 79°; O11-C12-C13-F14 -70°,2.8

**NC(=O)c1ncnc(C(=O)Cc2ccccc2)n1**

conformer,shape,energy above the lowest (kJ/mol)
1,H19-N1-C2-O3 -3°; N1-C2-C4-N5 -6°; N7-C8-C9-O10 15°; C8-C9-C11-C12 69°; C9-C11-C12-C13 71°,0.0
2,H19-N1-C2-O3 0°; N1-C2-C4-N5 178°; N7-C8-C9-O10 -158°; C8-C9-C11-C12 69°; C9-C11-C12-C13 67°,3.1

**NC(=O)c1ncnc(OC(=O)[C@@H]2CCC[C@@H]3CCC[C@@H]32)n1**

conformer,shape,energy above the lowest (kJ/mol)
1,H22-N1-C2-O3 1°; N1-C2-C4-N5 5°; N7-C8-O9-C10 -125°; C8-O9-C10-O11 24°; O9-C10-C12-C13 -160°; C10 on C12 equatorial; C17 on C16 equatorial; C19 on C20 axial,0.0
2,H22-N1-C2-O3 -178°; N1-C2-C4-N5 -2°; N7-C8-O9-C10 58°; C8-O9-C10-O11 16°; O9-C10-C12-C13 -167°; C10 on C12 equatorial; C17 on C16 equatorial; C19 on C20 axial,2.9
3,H22-N1-C2-O3 1°; N1-C2-C4-N5 -1°; N7-C8-O9-C10 71°; C8-O9-C10-O11 9°; O9-C10-C12-C13 -166°; C10 on C12 equatorial; C17 on C16 equatorial; C19 on C20 axial,3.0
4,H22-N1-C2-O3 -2°; N1-C2-C4-N5 -173°; N7-C8-O9-C10 123°; C8-O9-C10-O11 -8°; O9-C10-C12-C13 -173°; C10 on C12 equatorial; C17 on C16 equatorial; C19 on C20 axial,4.0
5,H22-N1-C2-O3 178°; N1-C2-C4-N5 3°; N7-C8-O9-C10 -80°; C8-O9-C10-O11 -4°; O9-C10-C12-C13 30°; C10 on C12 equatorial; C17 on C16 equatorial; C19 on C20 axial,8.1

**NC(=O)c1ncnc(OC(=O)[C@@H]2CCC[C@H]3CCC[C@@H]32)n1**

conformer,shape,energy above the lowest (kJ/mol)
1,H22-N1-C2-O3 -1°; N1-C2-C4-N5 2°; N7-C8-O9-C10 -123°; C8-O9-C10-O11 19°; O9-C10-C12-C13 -139°; C10 on C12 axial; C17 on C16 equatorial; C19 on C20 equatorial,0.0
2,H22-N1-C2-O3 0°; N1-C2-C4-N5 -180°; N7-C8-O9-C10 57°; C8-O9-C10-O11 17°; O9-C10-C12-C13 -147°; C10 on C12 axial; C17 on C16 equatorial; C19 on C20 equatorial,2.7
3,H22-N1-C2-O3 -1°; N1-C2-C4-N5 -5°; N7-C8-O9-C10 133°; C8-O9-C10-O11 -32°; O9-C10-C12-C13 37°; C10 on C12 axial; C17 on C16 equatorial; C19 on C20 equatorial,5.0
4,H22-N1-C2-O3 -177°; N1-C2-C4-N5 -6°; N7-C8-O9-C10 127°; C8-O9-C10-O11 -24°; O9-C10-C12-C13 45°; C10 on C12 axial; C17 on C16 equatorial; C19 on C20 equatorial,5.5
5,H22-N1-C2-O3 -177°; N1-C2-C4-N5 -176°; N7-C8-O9-C10 125°; C8-O9-C10-O11 -14°; O9-C10-C12-C13 53°; C10 on C12 axial; C17 on C16 equatorial; C19 on C20 equatorial,8.0

**NC(=O)c1ncnc(OC(=O)[C@@H]2CCC[C@H]3CCC[C@H]32)n1**

conformer,shape,energy above the lowest (kJ/mol)
1,H22-N1-C2-O3 -177°; N1-C2-C4-N5 -177°; N7-C8-O9-C10 123°; C8-O9-C10-O11 -12°; O9-C10-C12-C13 -88°; C10 on C12 equatorial; C17 on C16 axial; C19 on C20 equatorial,0.0
2,H22-N1-C2-O3 178°; N1-C2-C4-N5 3°; N7-C8-O9-C10 -84°; C8-O9-C10-O11 -2°; O9-C10-C12-C13 -84°; C10 on C12 equatorial; C17 on C16 axial; C19 on C20 equatorial,0.3
3,H22-N1-C2-O3 -178°; N1-C2-C4-N5 180°; N7-C8-O9-C10 79°; C8-O9-C10-O11 7°; O9-C10-C12-C13 -126°; C10 on C12 equatorial; C17 on C16 axial; C19 on C20 equatorial,0.5
4,H22-N1-C2-O3 -179°; N1-C2-C4-N5 -3°; N7-C8-O9-C10 78°; C8-O9-C10-O11 5°; O9-C10-C12-C13 -123°; C10 on C12 equatorial; C17 on C16 axial; C19 on C20 equatorial,0.5
5,H22-N1-C2-O3 180°; N1-C2-C4-N5 -179°; N7-C8-O9-C10 75°; C8-O9-C10-O11 8°; O9-C10-C12-C13 62°; C10 on C12 equatorial; C17 on C16 axial; C19 on C20 equatorial,1.6

**NC(=O)c1ncnc2c1C[C@@H]2O**

conformer,shape,energy above the lowest (kJ/mol)
1,H13-N1-C2-O3 180°; N1-C2-C4-N5 -1°; C10-C11-O12-H19 -171°,0.0
2,H13-N1-C2-O3 0°; N1-C2-C4-N5 -1°; C10-C11-O12-H19 87°,4.1
3,H13-N1-C2-O3 -10°; N1-C2-C4-N5 -162°; C10-C11-O12-H19 -169°,31.8